## Reaction enthalpies from bond strengths, computed (gas phase, 298.15 K, bond dissociation enthalpies in kJ/mol, from a machine-learned potential, ±2 kJ/mol)

O=CC1CCC(=O)O1 + CCl → CC(=O)C1CCC(=O)O1 + Cl
Broken: C-H in O=CC1CCC(=O)O1 379, C-Cl in CCl 350
Formed: C-C in CC(=O)C1CCC(=O)O1 363, H-Cl in Cl 431
ΔH = 729 - 794 = -65 kJ/mol

C#CC(=O)CC(=O)O + O → OO + C#CC(=O)CC=O
Broken: O-C in C#CC(=O)CC(=O)O 456, O-H in O 496
Formed: O-O in OO 210, C-H in C#CC(=O)CC=O 375
ΔH = 952 - 585 = 367 kJ/mol

C=CCC(=O)CC(=O)O + F → O=C(O)CC(=O)CF + C=C
Broken: C-C in C=CCC(=O)CC(=O)O 395, F-H in F 570
Formed: C-F in O=C(O)CC(=O)CF 438, C-H in C=C 462
ΔH = 965 - 900 = 65 kJ/mol

N#CC(=O)CC(=O)O + ClCl → Cl + N#CC(=O)C(Cl)C(=O)O
Broken: H-C in N#CC(=O)CC(=O)O 389, Cl-Cl in ClCl 242
Formed: H-Cl in Cl 431, C-Cl in N#CC(=O)C(Cl)C(=O)O 288
ΔH = 631 - 719 = -88 kJ/mol

C#CCC(=O)CCC=O + O → C#CCC(=O)CO + CC=O
Broken: C-C in C#CCC(=O)CCC=O 330, O-H in O 496
Formed: C-O in C#CCC(=O)CO 374, C-H in CC=O 399
ΔH = 826 - 773 = 53 kJ/mol